Geometry and vibrations of CC(C)[C@@]12CC[C@@H]1COC[C@@]2(Br)C[C@@H](O)C(N)=O, C13H22BrNO3, calculated (gas phase, Å, at the energy minimum)

40
CC(C)[C@@]12CC[C@@H]1COC[C@@]2(Br)C[C@@H](O)C(N)=O C13H22BrNO3
C -2.123 1.360 1.502
C -1.418 0.052 1.134
C -1.836 -0.989 2.176
C 0.114 0.214 0.946
C 0.852 0.474 2.289
C 1.159 -1.035 2.410
C 0.845 -1.188 0.904
C 2.144 -1.230 0.101
O 2.110 -0.436 -1.075
C 1.912 0.918 -0.708
C 0.474 1.137 -0.243
Br 0.527 3.036 0.342
C -0.488 1.103 -1.438
C -0.778 -0.285 -2.074
O -2.161 -0.539 -2.087
C -0.290 -0.335 -3.523
N 1.040 -0.410 -3.709
O -1.103 -0.278 -4.433
H -1.723 1.774 2.429
H -2.039 2.128 0.740
H -3.183 1.160 1.659
H -1.826 -0.293 0.184
H -1.433 -1.981 1.982
H -1.553 -0.687 3.185
H -2.922 -1.073 2.156
H 1.754 1.069 2.156
H 0.258 0.931 3.078
H 2.174 -1.301 2.702
H 0.465 -1.561 3.054
H 0.198 -2.014 0.612
H 2.978 -0.877 0.717
H 2.364 -2.248 -0.217
H 2.108 1.529 -1.587
H 2.624 1.192 0.076
H -0.097 1.789 -2.192
H -1.458 1.489 -1.138
H -0.284 -1.077 -1.512
H -2.416 -0.469 -3.021
H 1.381 -0.466 -4.651
H 1.652 -0.580 -2.925

Harmonic vibrations (cm^-1): 59, 71, 91, 97, 106, 137, 145, 158, 188, 225, 234, 236, 258, 285, 301, 321, 328, 337, 341, 376, 410, 424, 447, 452, 460, 473, 510, 524, 534, 587, 604, 666, 698, 725, 758, 792, 818, 838, 868, 908, 915, 936, 956, 960, 964, 970, 980, 988, 997, 1025, 1038, 1092, 1096, 1118, 1135, 1139, 1151, 1156, 1177, 1190, 1216, 1220, 1229, 1251, 1265, 1276, 1284, 1290, 1304, 1330, 1349, 1358, 1361, 1371, 1380, 1393, 1403, 1410, 1422, 1430, 1479, 1483, 1486, 1494, 1502, 1503, 1508, 1517, 1524, 1529, 1634, 1757, 3004, 3030, 3037, 3042, 3056, 3071, 3072, 3076, 3080, 3087, 3104, 3109, 3113, 3115, 3124, 3127, 3139, 3151, 3162, 3524, 3655, 3699
Zero-point energy: 911.0 kJ/mol
Entropy at 298.15 K (vibrations below 60 cm^-1 counted as 60): 562.7 J/(mol K)
Rotational constants (GHz): 0.408, 0.286, 0.260